A distorted molecule, computed positions (Å), displacements from the relaxed shape (Å), forces (eV/Å, ±0.009) and work on the way back, half of force times distance (eV). Atoms in the order of the SMILES, hydrogens last

# CP(C)CC(=N)O

atom x y z dx dy dz Fx Fy Fz work
C1 0.82 -0.46 1.68 0.02 0.01 -0.01 -0.14 -3.97 -1.24 0.02
P2 1.40 -0.62 -0.09 0.04 -0.03 -0.03 -0.15 0.20 0.77 0.02
C3 1.43 1.19 -0.44 -0.01 -0.01 0.02 -2.02 -0.77 -2.36 0.01
C4 -0.19 -1.14 -0.94 0.05 -0.06 -0.05 -1.69 2.16 4.57 0.22
C5 -1.39 -0.19 -0.64 0.01 -0.02 0.01 -1.81 -0.58 1.75 -0.01
N6 -2.30 -0.29 0.35 -0.05 -0.10 0.06 1.66 4.72 -6.57 0.47
O7 -1.49 0.81 -1.58 -0.03 -0.01 -0.01 -1.69 0.59 1.35 -0.02
H8 0.53 -1.50 2.10 -0.04 -0.03 0.03 0.58 1.56 -0.62 0.04
H9 1.61 -0.08 2.25 -0.01 -0.01 -0.03 1.31 0.78 1.11 0.03
H10 -0.03 0.12 1.70 0.04 -0.06 -0.11 -1.70 1.47 0.30 0.09
H11 0.53 1.73 -0.05 -0.03 -0.02 0.08 0.72 -0.39 -0.72 0.04
H12 1.61 1.29 -1.57 0.05 -0.04 -0.03 -0.83 0.11 1.39 0.04
H13 2.28 1.61 -0.05 -0.05 0.00 -0.08 2.17 0.95 1.40 0.11
H14 -0.46 -2.08 -0.50 0.02 0.00 0.02 0.07 -0.75 -0.26 0.00
H15 0.04 -1.14 -1.91 0.08 0.00 0.04 0.46 -0.37 -3.67 0.06
H16 -2.08 -0.94 0.96 0.00 0.04 0.05 1.32 -4.02 3.22 0.00
H17 -2.26 1.42 -1.31 -0.04 0.06 0.01 1.75 -1.68 -0.41 0.09

Sum of the work: 1.22 eV. Energy above the relaxed shape: 1.22 eV